Computed conformers (isolated molecules, atoms numbered as in the SMILES, hydrogens last, machine-learned potential, ±0.004 eV)

C[Si](C)(C)c1ccnc(S[C@@](O)(CN)[C@H]2CC[C@@H](Br)[C@@H]2Br)c1

{"conformer": "1", "shape": "C1-Si2-C5-C6 88°; N8-C9-S10-C11 27°; C9-S10-C11-O12 -58°; S10-C11-O12-H34 53°; S10-C11-C13-N14 58°; hydrogen bond O12-H···N8 1.86 Å", "relative_energy_ev": 0.000}
{"conformer": "2", "shape": "C1-Si2-C5-C6 -30°; N8-C9-S10-C11 24°; C9-S10-C11-O12 -55°; S10-C11-O12-H34 51°; S10-C11-C13-N14 177°; hydrogen bond O12-H···N8 1.83 Å", "relative_energy_ev": 0.047}
{"conformer": "3", "shape": "C1-Si2-C5-C6 120°; N8-C9-S10-C11 17°; C9-S10-C11-O12 -54°; S10-C11-O12-H34 55°; S10-C11-C13-N14 60°; hydrogen bond O12-H···N8 1.85 Å", "relative_energy_ev": 0.048}
{"conformer": "4", "shape": "C1-Si2-C5-C6 113°; N8-C9-S10-C11 -22°; C9-S10-C11-O12 45°; S10-C11-O12-H34 -43°; S10-C11-C13-N14 -178°; hydrogen bond O12-H···N8 1.81 Å", "relative_energy_ev": 0.074}
{"conformer": "5", "shape": "C1-Si2-C5-C6 60°; N8-C9-S10-C11 20°; C9-S10-C11-O12 -54°; S10-C11-O12-H34 53°; S10-C11-C13-N14 -177°; hydrogen bond O12-H···N8 1.84 Å", "relative_energy_ev": 0.098}

C[Si](C)(C)c1ccnc(S[C@@](O)(CN)[C@H]2CC[C@H](Br)[C@@H]2Br)c1

{"conformer": "1", "shape": "C1-Si2-C5-C6 -90°; N8-C9-S10-C11 16°; C9-S10-C11-O12 -53°; S10-C11-O12-H34 55°; S10-C11-C13-N14 59°; hydrogen bond O12-H···N8 1.84 Å", "relative_energy_ev": 0.000}
{"conformer": "2", "shape": "C1-Si2-C5-C6 -19°; N8-C9-S10-C11 16°; C9-S10-C11-O12 173°; S10-C11-O12-H34 85°; S10-C11-C13-N14 -65°; hydrogen bond O12-H···N14 2.01 Å", "relative_energy_ev": 0.009}
{"conformer": "3", "shape": "C1-Si2-C5-C6 -63°; N8-C9-S10-C11 16°; C9-S10-C11-O12 -51°; S10-C11-O12-H34 53°; S10-C11-C13-N14 178°; hydrogen bond O12-H···N8 1.83 Å", "relative_energy_ev": 0.031}
{"conformer": "4", "shape": "C1-Si2-C5-C6 63°; N8-C9-S10-C11 17°; C9-S10-C11-O12 -53°; S10-C11-O12-H34 52°; S10-C11-C13-N14 -168°; hydrogen bond O12-H···N8 1.83 Å", "relative_energy_ev": 0.048}
{"conformer": "5", "shape": "C1-Si2-C5-C6 115°; N8-C9-S10-C11 31°; C9-S10-C11-O12 -59°; S10-C11-O12-H34 50°; S10-C11-C13-N14 -176°; hydrogen bond O12-H···N8 1.86 Å", "relative_energy_ev": 0.051}